**Effects of one substituent (calculated, isolated molecules, 298.15 K, from a machine-learned potential, ±0.5 kcal/mol)**

Bond dissociation enthalpy

{"substituent": "vinyl", "molecule": "C=CCOC(=O)CS(C)=O", "product": "C=C[CH]OC(=O)CS(C)=O + [H]", "bond_dissociation_enthalpy_kcal_per_mol": 84.2}
{"substituent": "dimethylphosphino", "molecule": "CP(C)COC(=O)CS(C)=O", "product": "CP(C)[CH]OC(=O)CS(C)=O + [H]", "bond_dissociation_enthalpy_kcal_per_mol": 96.0}
{"substituent": "fluoromethyl", "molecule": "CS(=O)CC(=O)OCCF", "product": "CS(=O)CC(=O)O[CH]CF + [H]", "bond_dissociation_enthalpy_kcal_per_mol": 98.5}
{"substituent": "H", "molecule": "COC(=O)CS(C)=O", "product": "[CH2]OC(=O)CS(C)=O + [H]", "bond_dissociation_enthalpy_kcal_per_mol": 100.0}
{"substituent": "bromo", "molecule": "CS(=O)CC(=O)OCBr", "product": "CS(=O)CC(=O)O[CH]Br + [H]", "bond_dissociation_enthalpy_kcal_per_mol": 100.1}
{"substituent": "trifluoromethyl", "molecule": "CS(=O)CC(=O)OCC(F)(F)F", "product": "CS(=O)CC(=O)O[CH]C(F)(F)F + [H]", "bond_dissociation_enthalpy_kcal_per_mol": 100.7}
{"substituent": "acetoxy", "molecule": "CC(=O)OCOC(=O)CS(C)=O", "product": "CC(=O)O[CH]OC(=O)CS(C)=O + [H]", "bond_dissociation_enthalpy_kcal_per_mol": 102.9}

{"substituent": "4-aminophenyl", "molecule": "Nc1ccc(-c2ccc(-c3cccs3)cc2)cc1", "product": "Nc1ccc(-c2[c]cc(-c3cccs3)cc2)cc1 + [H]", "bond_dissociation_enthalpy_kcal_per_mol": 112.3}
{"substituent": "methoxy", "molecule": "2-(4-methoxyphenyl)thiophene (COc1ccc(-c2cccs2)cc1)", "product": "COc1[c]cc(-c2cccs2)cc1 + [H]", "bond_dissociation_enthalpy_kcal_per_mol": 112.6}
{"substituent": "methoxymethyl", "molecule": "COCc1ccc(-c2cccs2)cc1", "product": "COCc1[c]cc(-c2cccs2)cc1 + [H]", "bond_dissociation_enthalpy_kcal_per_mol": 112.7}
{"substituent": "amino", "molecule": "2-(4-aminophenyl)thiophene (Nc1ccc(-c2cccs2)cc1)", "product": "Nc1[c]cc(-c2cccs2)cc1 + [H]", "bond_dissociation_enthalpy_kcal_per_mol": 113.2}
{"substituent": "chloro", "molecule": "2-(4-chlorophenyl)thiophene (Clc1ccc(-c2cccs2)cc1)", "product": "Clc1[c]cc(-c2cccs2)cc1 + [H]", "bond_dissociation_enthalpy_kcal_per_mol": 114.1}
{"substituent": "nitro", "molecule": "2-(4-nitrophenyl)thiophene (O=[N+]([O-])c1ccc(-c2cccs2)cc1)", "product": "O=[N+]([O-])c1[c]cc(-c2cccs2)cc1 + [H]", "bond_dissociation_enthalpy_kcal_per_mol": 115.6}

Deprotonation enthalpy

{"substituent": "trifluoromethyl", "molecule": "NCCNCC(F)(F)F", "product": "NCC[N-]CC(F)(F)F", "deprotonation_enthalpy_kcal_per_mol": 374.0}
{"substituent": "hydroxymethyl", "molecule": "NCCNCCO", "product": "NCC[N-]CCO", "deprotonation_enthalpy_kcal_per_mol": 376.2}
{"substituent": "hydroxy", "molecule": "NCCNCO", "product": "NCC[N-]CO", "deprotonation_enthalpy_kcal_per_mol": 378.0}
{"substituent": "methoxy", "molecule": "COCNCCN", "product": "COC[N-]CCN", "deprotonation_enthalpy_kcal_per_mol": 379.4}
{"substituent": "ethynyl", "molecule": "C#CCNCCN", "product": "C#CC[N-]CCN", "deprotonation_enthalpy_kcal_per_mol": 380.5}
{"substituent": "benzyl", "molecule": "NCCNCCc1ccccc1", "product": "NCC[N-]CCc1ccccc1", "deprotonation_enthalpy_kcal_per_mol": 380.7}
{"substituent": "aminomethyl", "molecule": "NCCNCCN", "product": "NCC[N-]CCN", "deprotonation_enthalpy_kcal_per_mol": 380.9}
{"substituent": "cyclopropyl", "molecule": "NCCNCC1CC1", "product": "NCC[N-]CC1CC1", "deprotonation_enthalpy_kcal_per_mol": 382.6}